Electron affinities of radicals (computed, isolated molecules, 298.15 K, ±0.4 kcal/mol):

| radical | anion | electron affinity (kcal/mol) |
| --- | --- | --- |
| O=C(O)C=C[S] | O=C(O)C=C[S-] | 75.9 |
| [O]C(=O)C=C[N+](=O)[O-] | O=C([O-])C=C[N+](=O)[O-] | 98.4 |